Bond dissociation enthalpies, computed (gas phase, 298.15 K, from a machine-learned potential, ±0.5 kcal/mol)

**CCc1cn[nH]n1**

bond: radicals formed | bond dissociation enthalpy (kcal/mol)
C-C: methyl radical, [CH3] + [CH2]c1cn[nH]n1 | 80.2
C-H: C[CH]c1cn[nH]n1 + hydrogen atom, [H] | 89.4
C-H: [CH2]Cc1cn[nH]n1 + hydrogen atom, [H] | 101.7
N-H: CCC1=N[N]N=C1 + hydrogen atom, [H] | 108.2
C-C: ethyl radical, [CH2]C + [c]1cn[nH]n1 | 110.5
C-H: CCc1[c]n[nH]n1 + hydrogen atom, [H] | 119.5

**C#CCC(C=C)OC#N**

C-O: C#CC[CH]C=C + N#C[O] | 53.8
C-C: C#C[CH2] + C=C[CH]OC#N | 65.9
C-H: C#CC[C](C=C)OC#N + hydrogen atom, [H] | 86.3
C-H: C#C[CH]C(C=C)OC#N + hydrogen atom, [H] | 90.4
C-C: C#CC[CH]OC#N + vinyl radical, [CH]=C | 103.0
C-H: C#CCC([C]=C)OC#N + hydrogen atom, [H] | 110.5
C-O: C#CCC([O])C=C + [C]#N | 110.5
C-H: [CH]=CC(CC#C)OC#N + hydrogen atom, [H] | 112.1
C-C: [C]#C + [CH2]C(C=C)OC#N | 125.3
C-H: [C]#CCC(C=C)OC#N + hydrogen atom, [H] | 133.8

**ClN1CCNCC1**

Cl-N: chlorine atom, [Cl] + C1CNCC[N]1 | 58.2
C-H: ClN1C[CH]NCC1 + hydrogen atom, [H] | 93.6
N-H: ClN1CC[N]CC1 + hydrogen atom, [H] | 95.5
C-H: ClN1[CH]CNCC1 + hydrogen atom, [H] | 95.7

**CCC(Cl)P(C)C**

C-P: CC[CH]Cl + C[P]C | 70.6
C-P: CCC(Cl)[P]C + methyl radical, [CH3] | 75.1
C-Cl: CC[CH]P(C)C + chlorine atom, [Cl] | 81.2
C-C: ethyl radical, [CH2]C + CP(C)[CH]Cl | 84.4
C-C: methyl radical, [CH3] + [CH2]C(Cl)P(C)C | 89.7
C-H: CC[C](Cl)P(C)C + hydrogen atom, [H] | 93.5
C-H: C[CH]C(Cl)P(C)C + hydrogen atom, [H] | 97.6
C-H: [CH2]P(C)C(Cl)CC + hydrogen atom, [H] | 98.6
C-H: [CH2]CC(Cl)P(C)C + hydrogen atom, [H] | 101.8

**C#CCC1NC1C#CC**

C-C: C#C[CH2] + CC#CC1[CH]N1 | 85.1
C-H: C#C[CH]C1NC1C#CC + hydrogen atom, [H] | 87.3
C-H: C#CCC1NC1C#C[CH2] + hydrogen atom, [H] | 90.2
N-H: C#CCC1[N]C1C#CC + hydrogen atom, [H] | 96.4
C-H: C#CCC1N[C]1C#CC + hydrogen atom, [H] | 97.6
C-H: C#CC[C]1NC1C#CC + hydrogen atom, [H] | 104.1
C-C: [C]#C + [CH2]C1NC1C#CC | 122.0
C-C: [C]#CC1NC1CC#C + methyl radical, [CH3] | 124.4
C-C: C#CCC1[CH]N1 + [C]#CC | 130.1
C-H: [C]#CCC1NC1C#CC + hydrogen atom, [H] | 133.3

**COc1nscc1C#N**

C-O: methyl radical, [CH3] + N#Cc1csnc1[O] | 72.0
C-H: [CH2]Oc1nscc1C#N + hydrogen atom, [H] | 99.8
C-O: methoxy radical, C[O] + N#Cc1[c]nsc1 | 106.9
C-H: COc1ns[c]c1C#N + hydrogen atom, [H] | 118.2
C-C: COc1[c]csn1 + [C]#N | 136.6

**C=CC(B(O)O)S(C)=O**

C-S: C=C[CH]B(O)O + C[S]=O | 41.9
C-S: C=CC([S]=O)B(O)O + methyl radical, [CH3] | 57.1
C-H: C=C[C](B(O)O)S(C)=O + hydrogen atom, [H] | 82.1
C-C: vinyl radical, [CH]=C + CS(=O)[CH]B(O)O | 93.9
C-B: C=C[CH]S(C)=O + O[B]O | 94.4
C-H: [CH2]S(=O)C(C=C)B(O)O + hydrogen atom, [H] | 101.9
C-H: C=[C]C(B(O)O)S(C)=O + hydrogen atom, [H] | 108.2
C-H: [CH]=CC(B(O)O)S(C)=O + hydrogen atom, [H] | 111.9
O-H: C=CC(B([O])O)S(C)=O + hydrogen atom, [H] | 120.3
B-O: C=CC([B]O)S(C)=O + hydroxyl radical, [OH] | 156.2

**OCn1cnnc1**

C-N: [CH2]O + C1=NN=C[N]1 | 87.2
C-O: hydroxyl radical, [OH] + [CH2]n1cnnc1 | 91.1
C-H: O[CH]n1cnnc1 + hydrogen atom, [H] | 94.9
O-H: [O]Cn1cnnc1 + hydrogen atom, [H] | 106.9
C-H: OCn1[c]nnc1 + hydrogen atom, [H] | 118.2